Enthalpies of homolysis (calculated, gas phase, 298.15 K, from a machine-learned potential, ±0.02 eV):

**C=C(C)C(O)(C#N)CCC**

bond,radicals formed,enthalpy of homolysis (eV)
C-H,[CH]=C(C)C(O)(C#N)CCC + [H] (hydrogen atom),4.857
O-H,C=C(C)C([O])(C#N)CCC + [H] (hydrogen atom),4.646
C-H,[CH2]CCC(O)(C#N)C(=C)C + [H] (hydrogen atom),4.404
C-C,C=[C]C(O)(C#N)CCC + [CH3] (methyl radical),4.396
C-H,C=C(C)C(O)(C#N)[CH]CC + [H] (hydrogen atom),4.360
C-C,C=C(C)[C](O)CCC + [C]#N,4.355
C-H,C=C(C)C(O)(C#N)C[CH]C + [H] (hydrogen atom),4.292
C-C,[CH2]C(O)(C#N)C(=C)C + [CH2]C (ethyl radical),3.964
C-C,[CH2]CC(O)(C#N)C(=C)C + [CH3] (methyl radical),3.890
C-H,[CH2]C(=C)C(O)(C#N)CCC + [H] (hydrogen atom),3.840
C-C,C=[C]C + CCC[C](O)C#N,3.680
C-O,C=C(C)[C](C#N)CCC + [OH] (hydroxyl radical),3.245
C-C,C=C(C)[C](O)C#N + [CH2]CC,2.948

**C=CC=CC=CCC=C**

bond,radicals formed,enthalpy of homolysis (eV)
C-C,[CH]=CC=C + [CH]=CCC=C,5.136
C-C,[CH]=C (vinyl radical) + [CH]=CC=CCC=C,5.098
C-H,[CH]=CC=CC=CCC=C + [H] (hydrogen atom),4.850
C-H,[CH]=CCC=CC=CC=C + [H] (hydrogen atom),4.838
C-H,C=CC=CC=[C]CC=C + [H] (hydrogen atom),4.735
C-H,C=[C]CC=CC=CC=C + [H] (hydrogen atom),4.684
C-H,C=C[C]=CC=CCC=C + [H] (hydrogen atom),4.500
C-H,C=CC=[C]C=CCC=C + [H] (hydrogen atom),4.483
C-H,C=CC=C[C]=CCC=C + [H] (hydrogen atom),4.215
C-H,C=[C]C=CC=CCC=C + [H] (hydrogen atom),4.177
C-C,[CH]=CC=CC=C + [CH2]C=C (allyl radical),3.783
C-C,[CH2]C=CC=CC=C + [CH]=C (vinyl radical),3.366
C-H,C=C[CH]C=CC=CC=C + [H] (hydrogen atom),3.108